Conformers (calculated, gas phase, atoms numbered as in the SMILES, hydrogens last, machine-learned potential, ±0.004 eV):

O=NOCc1ccncc1:

conformer	shape	relative energy (eV)
1	O1-N2-O3-C4 -179°; N2-O3-C4-C5 109°; O3-C4-C5-C6 127°	0.000
2	O1-N2-O3-C4 177°; N2-O3-C4-C5 -90°; O3-C4-C5-C6 115°	0.007

C#CCCOO:

conformer	shape	relative energy (eV)
1	C2-C3-C4-O5 177°; C3-C4-O5-O6 67°; C4-O5-O6-H12 119°	0.000
2	C2-C3-C4-O5 -177°; C3-C4-O5-O6 -72°; C4-O5-O6-H12 129°	0.016
3	C2-C3-C4-O5 55°; C3-C4-O5-O6 66°; C4-O5-O6-H12 -116°	0.017
4	C2-C3-C4-O5 -61°; C3-C4-O5-O6 89°; C4-O5-O6-H12 -82°	0.030
5	C2-C3-C4-O5 -68°; C3-C4-O5-O6 -179°; C4-O5-O6-H12 -117°	0.053

C=CCOO:

conformer	shape	relative energy (eV)
1	C1-C2-C3-O4 119°; C2-C3-O4-O5 -72°; C3-O4-O5-H11 92°	0.000
2	C1-C2-C3-O4 16°; C2-C3-O4-O5 75°; C3-O4-O5-H11 -84°	0.026
3	C1-C2-C3-O4 -122°; C2-C3-O4-O5 -172°; C3-O4-O5-H11 -119°	0.031
4	C1-C2-C3-O4 117°; C2-C3-O4-O5 71°; C3-O4-O5-H11 -118°	0.039
5	C1-C2-C3-O4 -121°; C2-C3-O4-O5 -178°; C3-O4-O5-H11 119°	0.040